Deprotonation enthalpies, computed (gas phase, 298.15 K, ±1.9 kJ/mol):

COCOCS(C)=O

ion formed        atom  deprotonation enthalpy (kJ/mol)
[CH2-]S(=O)COCOC  C     1556.0
COCO[CH-]S(C)=O   C     1568.6

COCS(C)(=O)=O

ion formed          atom  deprotonation enthalpy (kJ/mol)
[CH2-]S(=O)(=O)COC  C     1527.3
CO[CH-]S(C)(=O)=O   C     1542.9

COCS(C)=O

ion formed      atom  deprotonation enthalpy (kJ/mol)
[CH2-]S(=O)COC  C     1552.5
CO[CH-]S(C)=O   C     1577.6

COC[N+](=O)[O-]

ion formed           atom  deprotonation enthalpy (kJ/mol)
CO[CH-][N+](=O)[O-]  C     1485.5

CP(C)COCC=O

ion formed       atom  deprotonation enthalpy (kJ/mol)
CP(C)CO[CH-]C=O  C     1492.3

CP(C)COCCC#N

ion formed        atom  deprotonation enthalpy (kJ/mol)
CP(C)COC[CH-]C#N  C     1510.5

CS(=O)(=O)COCBr

ion formed            atom  deprotonation enthalpy (kJ/mol)
[CH2-]S(=O)(=O)COCBr  C     1490.6
CS(=O)(=O)[CH-]OCBr   C     1498.8